Distorted molecules: computed positions (Å) and forces (meV/Å, ±9); atoms in the order of the SMILES, hydrogens last

**OC[C@@H]1COOO1**

Energy above the relaxed shape: 2992 meV

atom,x (Å),y (Å),z (Å),Fx (meV/Å),Fy (meV/Å),Fz (meV/Å)
O1,-1.728,-0.688,-0.668,3802,-4773,2443
C2,-1.260,0.109,0.434,-3006,-6091,3528
C3,0.132,0.265,0.611,4263,410,1227
C4,0.891,0.484,-0.709,1149,3092,-5026
O5,1.513,-0.684,-1.140,410,-1379,3377
O6,1.978,-0.907,0.271,232,-2354,367
O7,0.668,-1.020,1.015,1486,751,-1269
H8,-1.158,-1.633,-0.393,-2616,3522,-1808
H9,-1.816,-0.221,1.509,1520,729,-2741
H10,-1.637,0.925,0.160,-3077,7231,-1332
H11,0.466,1.037,1.425,-967,-1160,-1598
H12,1.777,1.266,-0.920,-2289,-889,1849
H13,0.301,0.583,-1.646,-906,912,985

**CC(=O)OCC#N**

Energy above the relaxed shape: 2985 meV

atom,x (Å),y (Å),z (Å),Fx (meV/Å),Fy (meV/Å),Fz (meV/Å)
C1,1.421,1.336,-0.265,360,8027,7785
C2,0.118,0.811,0.137,7893,-3645,-1949
O3,-0.859,1.344,0.121,-8604,3960,640
O4,0.407,-0.463,0.318,-2571,-4831,1308
C5,-0.847,-1.451,0.480,495,7231,2886
C6,-1.434,-1.607,-0.739,802,-76,711
N7,-2.132,-1.835,-1.585,-2661,-834,-3973
H8,2.190,1.256,0.711,-1997,57,-2480
H9,1.251,2.622,-0.304,610,-3676,-129
H10,1.963,1.088,-1.025,2433,-2156,-4789
H11,-0.556,-2.272,0.969,1593,-2980,1443
H12,-1.618,-0.878,1.183,1646,-1076,-1452